Calculated positions (Å), relaxed molecules. Atoms in the order of the SMILES, hydrogens last

**C=CCCC(O)(O)S**

Bonds of each atom but hydrogen, with their lengths:
C1: C2 1.334, H9 1.081, H10 1.082
C2: C1 1.334, C3 1.498, H11 1.086
C3: C2 1.498, C4 1.532, H12 1.093, H13 1.089
C4: C3 1.532, C5 1.523, H14 1.091, H15 1.090
C5: C4 1.523, O6 1.399, O7 1.399, S8 1.833
O6: C5 1.399, H16 0.966
O7: C5 1.399, H17 0.962
S8: C5 1.833, H18 1.337

18
C=CCCC(O)(O)S
C -1.465 -2.068 0.404
C -0.389 -1.745 -0.316
C 0.809 -1.028 0.228
C 1.081 0.325 -0.438
C 0.028 1.384 -0.139
O -1.216 1.115 -0.719
O -0.065 1.482 1.253
S 0.452 2.998 -0.898
H -2.301 -2.594 -0.036
H -1.526 -1.819 1.455
H -0.362 -2.005 -1.370
H 1.690 -1.654 0.066
H 0.699 -0.890 1.303
H 1.140 0.220 -1.522
H 2.042 0.703 -0.090
H -1.457 0.211 -0.477
H -0.701 2.180 1.438
H 1.540 3.183 -0.144

**C#CC/C(C)=C\[S@](C)=O**

Bonds of each atom but hydrogen, with their lengths:
C1: C2 1.205, H10 1.062
C2: C1 1.205, C3 1.464
C3: C2 1.464, C4 1.511, H11 1.093, H12 1.089
C4: C3 1.511, C5 1.497, C6 1.336
C5: C4 1.497, H13 1.087, H14 1.090, H15 1.093
C6: C4 1.336, S7 1.771, H16 1.086
S7: C6 1.771, C8 1.798, O9 1.482
C8: S7 1.798, H17 1.088, H18 1.089, H19 1.087
O9: S7 1.482

19
C#CC/C(C)=C\[S@](C)=O
C 0.302 2.699 -1.596
C -0.291 2.076 -0.752
C -0.996 1.279 0.254
C -0.970 -0.189 -0.105
C -1.860 -0.591 -1.240
C -0.184 -1.073 0.515
S 0.886 -0.690 1.873
C 2.417 -0.926 0.961
O 0.784 -1.821 2.825
H 0.822 3.260 -2.332
H -2.035 1.615 0.307
H -0.544 1.448 1.230
H -1.755 -1.647 -1.476
H -1.621 -0.004 -2.127
H -2.904 -0.390 -0.988
H -0.183 -2.127 0.253
H 2.484 -0.174 0.178
H 2.420 -1.932 0.545
H 3.230 -0.812 1.674

**C=CCO[SiH2]F**

Bonds of each atom but hydrogen, with their lengths:
C1: C2 1.329, H7 1.080, H8 1.080
C2: C1 1.329, C3 1.493, H9 1.084
C3: C2 1.493, O4 1.416, H10 1.094, H11 1.097
O4: C3 1.416, Si5 1.617
Si5: O4 1.617, F6 1.586, H12 1.471, H13 1.462
F6: Si5 1.586

13
C=CCO[SiH2]F
C 0.398 2.202 -0.346
C 1.197 1.141 -0.402
C 0.742 -0.274 -0.259
O -0.659 -0.341 -0.064
Si -1.417 -1.605 0.600
F -1.387 -2.856 -0.375
H -0.664 2.089 -0.188
H 0.796 3.200 -0.460
H 2.262 1.264 -0.565
H 1.011 -0.839 -1.156
H 1.264 -0.739 0.586
H -0.732 -2.030 1.830
H -2.811 -1.210 0.799

**C[S@](=O)[C@H](O)Cc1ccc(C(F)(F)F)cc1**

Bonds of each atom but hydrogen, with their lengths:
C1: S2 1.793, H17 1.088, H18 1.087, H19 1.088
S2: C1 1.793, O3 1.493, C4 1.843
O3: S2 1.493
C4: S2 1.843, O5 1.392, C6 1.516, H20 1.096
O5: C4 1.392, H21 0.974
C6: C4 1.516, C7 1.507, H22 1.092, H23 1.090
C7: C6 1.507, C8 1.392, C16 1.396
C8: C7 1.392, C9 1.390, H24 1.082
C9: C8 1.390, C10 1.389, H25 1.079
C10: C9 1.389, C11 1.499, C15 1.391
C11: C10 1.499, F12 1.337, F13 1.337, F14 1.342
F12: C11 1.337
F13: C11 1.337
F14: C11 1.342
C15: C10 1.391, C16 1.387, H26 1.079
C16: C7 1.396, C15 1.387, H27 1.081

27
C[S@](=O)[C@H](O)Cc1ccc(C(F)(F)F)cc1
C 0.546 -0.643 4.179
S 1.121 0.912 3.496
O 0.287 1.969 4.142
C 0.315 0.792 1.843
O -1.058 0.905 2.043
C 0.647 -0.479 1.086
C 0.267 -0.372 -0.368
C 1.239 -0.133 -1.336
C 0.894 -0.002 -2.676
C -0.439 -0.113 -3.052
C -0.825 0.069 -4.489
F 0.150 -0.313 -5.321
F -1.919 -0.632 -4.806
F -1.094 1.353 -4.770
C -1.422 -0.348 -2.096
C -1.068 -0.477 -0.761
H 1.106 -1.469 3.745
H 0.739 -0.583 5.247
H -0.522 -0.737 3.991
H 0.719 1.666 1.320
H -1.165 1.586 2.731
H 1.719 -0.672 1.169
H 0.114 -1.307 1.554
H 2.278 -0.056 -1.045
H 1.654 0.174 -3.422
H -2.455 -0.437 -2.395
H -1.830 -0.651 -0.014